Conformers, calculated (isolated molecules, atoms numbered as in the SMILES, hydrogens last, from a machine-learned potential, ±0.4 kJ/mol)

C#CN(C)[C@@]12CCN[C@H]1C[C@@H](C(=O)OC)[C@H](S(C)(=O)=O)C2:

conformer: shape, relative energy (kJ/mol)
1: C2-N3-C5-C6 -62°; C10-C11-C12-O13 90°; C11-C12-O14-C15 175°; C11-C16-S17-C18 61°; N3 on C5 axial; C6 on C5 equatorial; N8 on C9 equatorial; C12 on C11 equatorial; S17 on C16 equatorial, 0.00
2: C2-N3-C5-C6 83°; C10-C11-C12-O13 98°; C11-C12-O14-C15 -180°; C11-C16-S17-C18 114°; N3 on C5 axial; C6 on C5 equatorial; N8 on C9 equatorial; C12 on C11 equatorial; S17 on C16 equatorial, 0.35
3: C2-N3-C5-C6 83°; C10-C11-C12-O13 79°; C11-C12-O14-C15 -179°; C11-C16-S17-C18 156°; N3 on C5 axial; C6 on C5 equatorial; N8 on C9 equatorial; C12 on C11 equatorial; S17 on C16 equatorial, 1.35
4: C2-N3-C5-C6 83°; C10-C11-C12-O13 -91°; C11-C12-O14-C15 178°; C11-C16-S17-C18 164°; N3 on C5 axial; C6 on C5 equatorial; N8 on C9 equatorial; C12 on C11 equatorial; S17 on C16 equatorial, 5.07

NNc1n[nH]c(C(=O)NCCO)n1:

1: H14-N1-N2-C3 -85°; N1-N2-C3-N4 19°; N5-C6-C7-O8 0°; C6-C7-N9-C10 175°; C7-N9-C10-C11 66°; hydrogen bond O12-H···O8 1.89 Å, 0.00
2: H14-N1-N2-C3 -30°; N1-N2-C3-N4 -19°; N5-C6-C7-O8 1°; C6-C7-N9-C10 -178°; C7-N9-C10-C11 119°, 3.31
3: H14-N1-N2-C3 84°; N1-N2-C3-N4 157°; N5-C6-C7-O8 -1°; C6-C7-N9-C10 -175°; C7-N9-C10-C11 -63°; hydrogen bond O12-H···O8 1.88 Å, 4.32
4: H14-N1-N2-C3 85°; N1-N2-C3-N4 -18°; N5-C6-C7-O8 1°; C6-C7-N9-C10 178°; C7-N9-C10-C11 83°, 4.37
5: H14-N1-N2-C3 30°; N1-N2-C3-N4 18°; N5-C6-C7-O8 0°; C6-C7-N9-C10 180°; C7-N9-C10-C11 -81°, 8.10

C[C@@H]1CC[C@@H](N/C=N/O)[C@@H]([N+](=O)[O-])C1:

1: C4-C5-N6-C7 -163°; C5-N6-C7-N8 10°; C7-N8-O9-H26 179°; C5-C10-N11-O12 4°; C1 on C2 equatorial; N6 on C5 equatorial; N11 on C10 axial, 0.00
2: C4-C5-N6-C7 -77°; C5-N6-C7-N8 -12°; C7-N8-O9-H26 -177°; C5-C10-N11-O12 -3°; C1 on C2 equatorial; N6 on C5 equatorial; N11 on C10 axial; hydrogen bond N6-H···O12 2.18 Å, 2.20
3: C4-C5-N6-C7 -76°; C5-N6-C7-N8 142°; C7-N8-O9-H26 178°; C5-C10-N11-O12 -174°; C1 on C2 equatorial; N6 on C5 equatorial; N11 on C10 axial; hydrogen bond N6-H···O13 2.25 Å, 11.27
4: C4-C5-N6-C7 -162°; C5-N6-C7-N8 -141°; C7-N8-O9-H26 -178°; C5-C10-N11-O12 -170°; C1 on C2 equatorial; N6 on C5 equatorial; N11 on C10 axial; hydrogen bond N6-H···O13 2.29 Å, 12.32

C[C@@H]1CC[C@@H](N/C=N/O)[C@H]([N+](=O)[O-])C1:

1: C4-C5-N6-C7 -82°; C5-N6-C7-N8 11°; C7-N8-O9-H26 179°; C5-C10-N11-O12 92°; C1 on C2 equatorial; N6 on C5 equatorial; N11 on C10 equatorial; hydrogen bond N6-H···O12 2.21 Å, 0.00
2: C4-C5-N6-C7 68°; C5-N6-C7-N8 -11°; C7-N8-O9-H26 -178°; C5-C10-N11-O12 153°; C1 on C2 equatorial; N6 on C5 equatorial; N11 on C10 equatorial, 0.36
3: C4-C5-N6-C7 -74°; C5-N6-C7-N8 -10°; C7-N8-O9-H26 177°; C5-C10-N11-O12 121°; C1 on C2 equatorial; N6 on C5 equatorial; N11 on C10 equatorial, 2.45
4: C4-C5-N6-C7 -82°; C5-N6-C7-N8 141°; C7-N8-O9-H26 -180°; C5-C10-N11-O12 129°; C1 on C2 equatorial; N6 on C5 equatorial; N11 on C10 equatorial, 6.72

C[C@@H]1CC[C@@H](N/C=N\O)[C@@H]([N+](=O)[O-])C1:

1: C4-C5-N6-C7 -152°; C5-N6-C7-N8 -159°; C7-N8-O9-H26 177°; C5-C10-N11-O12 -170°; C1 on C2 equatorial; N6 on C5 equatorial; N11 on C10 axial, 0.00
2: C4-C5-N6-C7 -175°; C5-N6-C7-N8 29°; C7-N8-O9-H26 178°; C5-C10-N11-O12 11°; C1 on C2 equatorial; N6 on C5 equatorial; N11 on C10 axial, 7.18
3: C4-C5-N6-C7 -68°; C5-N6-C7-N8 -29°; C7-N8-O9-H26 -179°; C5-C10-N11-O12 -3°; C1 on C2 equatorial; N6 on C5 equatorial; N11 on C10 axial; hydrogen bond N6-H···O12 2.11 Å, 10.68

COC[SiH2]CCC(C)=O:

1: C1-O2-C3-Si4 -172°; O2-C3-Si4-C5 43°; C3-Si4-C5-C6 57°; Si4-C5-C6-C7 -71°; C5-C6-C7-C8 -70°, 0.00
2: C1-O2-C3-Si4 -178°; O2-C3-Si4-C5 -59°; C3-Si4-C5-C6 67°; Si4-C5-C6-C7 180°; C5-C6-C7-C8 -179°, 1.38
3: C1-O2-C3-Si4 -178°; O2-C3-Si4-C5 -65°; C3-Si4-C5-C6 40°; Si4-C5-C6-C7 62°; C5-C6-C7-C8 -165°, 1.55
4: C1-O2-C3-Si4 179°; O2-C3-Si4-C5 -60°; C3-Si4-C5-C6 179°; Si4-C5-C6-C7 177°; C5-C6-C7-C8 176°, 4.38
5: C1-O2-C3-Si4 -179°; O2-C3-Si4-C5 55°; C3-Si4-C5-C6 171°; Si4-C5-C6-C7 -74°; C5-C6-C7-C8 172°, 5.10